## Enthalpies of homolysis of COC(=Nc1nc(CCO)c(N(C)C)o1)c1ncco1, calculated (gas phase, 298.15 K, from a machine-learned potential, ±0.7 kcal/mol)

bond	radicals formed	enthalpy of homolysis (kcal/mol)
C-O	methyl radical, [CH3] + CN(C)c1oc(N=C([O])c2ncco2)nc1CCO	52.5
C-N	C[N]c1oc(N=C(OC)c2ncco2)nc1CCO + methyl radical, [CH3]	57.8
C-C	[CH2]c1nc(N=C(OC)c2ncco2)oc1N(C)C + [CH2]O	78.4
C-H	COC(=Nc1nc([CH]CO)c(N(C)C)o1)c1ncco1 + hydrogen atom, [H]	89.5
C-H	COC(=Nc1nc(C[CH]O)c(N(C)C)o1)c1ncco1 + hydrogen atom, [H]	94.4
C-H	[CH2]N(C)c1oc(N=C(OC)c2ncco2)nc1CCO + hydrogen atom, [H]	96.0
C-O	[CH2]Cc1nc(N=C(OC)c2ncco2)oc1N(C)C + hydroxyl radical, [OH]	98.1
C-O	methoxy radical, C[O] + CN(C)c1oc(N=[C]c2ncco2)nc1CCO	99.1
C-H	[CH2]OC(=Nc1nc(CCO)c(N(C)C)o1)c1ncco1 + hydrogen atom, [H]	101.1
C-N	COC(=Nc1nc(CCO)[c]o1)c1ncco1 + C[N]C	104.9
C-N	COC(=[N])c1ncco1 + CN(C)c1o[c]nc1CCO	105.6
O-H	COC(=Nc1nc(CC[O])c(N(C)C)o1)c1ncco1 + hydrogen atom, [H]	108.3
C-C	CO[C]=Nc1nc(CCO)c(N(C)C)o1 + [c]1ncco1	112.8
C-C	COC(=Nc1n[c]c(N(C)C)o1)c1ncco1 + [CH2]CO	114.8
C-H	COC(=Nc1nc(CCO)c(N(C)C)o1)c1n[c]co1 + hydrogen atom, [H]	119.4
C-H	COC(=Nc1nc(CCO)c(N(C)C)o1)c1nc[c]o1 + hydrogen atom, [H]	121.5